Calculated geometry and vibrations (gas phase, Å, at the energy minimum):

CNc1nnc(C(C)C)nc1Cc1ccc([N+](=O)[O-])cc1Cl, C14H16ClN5O2

Vibrational wavenumbers, cm⁻¹: 18, 31, 36, 41, 58, 75, 95, 126, 131, 140, 170, 174, 183, 188, 227, 233, 265, 272, 292, 310, 338, 359, 377, 387, 447, 452, 461, 468, 487, 494, 526, 545, 604, 634, 645, 690, 703, 718, 750, 772, 788, 816, 842, 870, 908, 909, 924, 936, 941, 978, 986, 998, 1062, 1065, 1099, 1127, 1138, 1145, 1155, 1158, 1167, 1183, 1202, 1220, 1244, 1286, 1294, 1308, 1344, 1356, 1379, 1384, 1398, 1398, 1415, 1428, 1432, 1466, 1487, 1490, 1495, 1499, 1509, 1514, 1516, 1523, 1546, 1587, 1590, 1619, 1639, 1649, 3034, 3036, 3040, 3070, 3078, 3114, 3114, 3116, 3117, 3121, 3122, 3153, 3185, 3239, 3240, 3636
Zero-point energy: 185.5 kcal/mol
Entropy at 298.15 K (vibrations below 60 cm^-1 counted as 60): 633.7 J/(mol K)
Rotational constants (GHz): 0.387, 0.149, 0.125

38
CNc1nnc(C(C)C)nc1Cc1ccc([N+](=O)[O-])cc1Cl
H -2.4222 -3.8949 -0.6232
C 4.4201 -0.2301 1.6391
C 3.8662 -0.2046 0.2165
H -0.1054 1.9648 -0.1690
N -1.1726 -2.3685 -0.0151
C -3.8846 1.2017 -0.4060
C 3.8688 1.2162 -0.3412
H 3.2338 1.8604 0.2668
C -1.9438 2.4554 -1.1472
H -1.5273 3.2097 -1.7949
H 4.4432 -1.2447 2.0352
H 3.8013 0.3819 2.2952
N 1.5159 -0.1320 0.8771
H 5.4347 0.1671 1.6559
C -3.2964 2.1588 -1.2113
Cl -3.8346 -0.6763 1.4959
N -4.1435 2.8834 -2.1681
C -0.7915 0.0698 1.5681
H 4.4759 -0.8452 -0.4201
N 1.0659 -2.4371 -0.5502
H -0.3191 0.8012 2.2225
C -1.7089 0.7829 0.6036
H -1.0365 -3.6069 -1.6901
O -5.3285 2.5895 -2.2088
C -3.0758 0.5234 0.4961
C -1.3630 -3.6562 -0.6548
O -3.6068 3.7339 -2.8607
H -4.9396 0.9938 -0.4835
H -0.7933 -4.4451 -0.1622
C -1.1656 1.7589 -0.2380
H -1.3554 -0.6219 2.1923
H -1.8555 -2.0930 0.6677
C 2.4808 -0.7855 0.1835
C 0.0760 -1.8349 0.0939
N 2.2918 -1.8929 -0.5085
C 0.3124 -0.6458 0.8405
H 4.8794 1.6234 -0.3294
H 3.5034 1.2393 -1.3677

CNc1nnc(/C(O)=C/c2cnon2)nc1CNc1ccccc1, C15H15N7O2

Vibrational wavenumbers, cm⁻¹: 15, 28, 38, 46, 53, 74, 95, 105, 138, 160, 172, 174, 183, 202, 237, 261, 320, 328, 333, 343, 412, 415, 424, 437, 479, 498, 540, 555, 586, 604, 622, 630, 635, 638, 669, 699, 706, 714, 730, 757, 770, 793, 818, 822, 842, 849, 857, 884, 900, 908, 926, 962, 982, 1000, 1002, 1013, 1014, 1049, 1050, 1073, 1093, 1110, 1129, 1153, 1171, 1174, 1203, 1207, 1210, 1224, 1271, 1275, 1327, 1337, 1348, 1358, 1374, 1385, 1417, 1436, 1462, 1467, 1470, 1480, 1484, 1490, 1514, 1521, 1541, 1544, 1589, 1597, 1624, 1642, 1656, 1738, 3029, 3042, 3084, 3119, 3156, 3167, 3188, 3196, 3210, 3215, 3235, 3298, 3540, 3578, 3624
Zero-point energy: 189.1 kcal/mol
Entropy at 298.15 K (vibrations below 60 cm^-1 counted as 60): 623.6 J/(mol K)
Rotational constants (GHz): 0.356, 0.120, 0.097

39
CNc1nnc(/C(O)=C/c2cnon2)nc1CNc1ccccc1
N -5.7565 -1.8719 3.8505
C 1.9676 0.9939 1.0371
C 3.2981 2.8699 1.7883
H -5.7933 -1.0480 1.9468
H -4.0552 -0.2523 -0.7312
H 1.7251 -1.6906 0.3739
H 3.5941 -0.7097 -1.1805
C 0.4983 0.7560 -4.3212
C -1.8792 -0.7681 -0.3700
N -3.5464 -2.3186 3.9349
H -0.2582 0.2062 -4.8744
C 0.2996 -0.8646 -0.9419
N -2.2503 -0.2157 -1.5062
H 1.9201 -2.1584 -1.3221
H 3.4548 3.6928 2.4699
N -0.6129 -1.1185 -0.0442
H 4.7311 1.3585 -0.8901
H 1.0930 0.3737 1.1656
H 1.4551 2.2495 2.6896
H 1.3854 0.8647 -4.9379
C 4.0171 1.5534 -0.0996
H 5.1020 3.2223 0.6723
N -1.3335 0.0697 -2.4373
C 4.2209 2.6054 0.7785
C 2.1778 2.0615 1.9082
C -3.8130 -1.7708 2.7734
N 2.7105 -0.3015 -0.9175
O -4.1895 -0.6120 0.1621
C -5.2132 -1.4933 2.7329
H 1.7995 0.1332 -2.7573
C -2.9693 -0.9992 0.5907
H 0.0919 1.7404 -4.0858
O -4.7349 -2.3857 4.6048
C -0.0670 -0.2341 -2.1764
C 2.8886 0.7367 0.0231
H -1.7635 -1.8309 2.0685
C -2.7679 -1.5439 1.8024
C 1.7076 -1.3209 -0.6543
N 0.8658 0.0208 -3.1257

CNc1nnc(/C(O)=C\c2cnon2)nc1CNc1ccccc1, C15H15N7O2

Vibrational wavenumbers, cm⁻¹: 8, 23, 30, 32, 55, 70, 92, 130, 140, 149, 165, 170, 177, 210, 238, 267, 318, 336, 346, 362, 400, 415, 429, 444, 485, 498, 533, 539, 550, 599, 615, 623, 627, 628, 653, 684, 697, 706, 717, 754, 771, 796, 820, 824, 828, 842, 847, 878, 888, 909, 923, 963, 982, 1001, 1003, 1012, 1014, 1046, 1050, 1080, 1101, 1125, 1153, 1163, 1173, 1174, 1207, 1212, 1223, 1244, 1258, 1274, 1286, 1330, 1342, 1356, 1379, 1390, 1418, 1430, 1452, 1469, 1470, 1485, 1490, 1500, 1513, 1519, 1540, 1541, 1592, 1597, 1624, 1642, 1656, 1725, 3022, 3042, 3078, 3119, 3157, 3168, 3188, 3191, 3196, 3208, 3215, 3288, 3534, 3578, 3646
Zero-point energy: 188.8 kcal/mol
Entropy at 298.15 K (vibrations below 60 cm^-1 counted as 60): 621.5 J/(mol K)
Rotational constants (GHz): 0.282, 0.186, 0.135

39
CNc1nnc(/C(O)=C\c2cnon2)nc1CNc1ccccc1
C -0.5789 -0.9796 0.1902
H -0.1692 3.4663 -4.5136
H -2.4950 -0.6293 -1.4621
H -4.3929 0.4983 0.0934
C 2.0101 -0.6858 3.5971
H -0.3605 -2.3256 -1.4201
C 1.2178 2.7525 -1.5148
H 1.8396 3.1868 -0.7447
C -0.0407 -1.3091 -1.1796
N 3.9608 -2.1846 0.8971
C -4.2715 -0.5154 -0.2905
C 0.8887 3.4898 -2.6420
N -2.8803 -0.8328 -0.5506
C 0.7674 1.4426 -1.3588
N 0.2771 -0.9361 1.1756
H 2.0839 -2.8748 1.4215
O 4.7259 -1.1535 1.3803
C 0.0942 2.9070 -3.6270
H 1.0569 0.8893 -0.4776
H 1.2464 4.5022 -2.7572
C 0.6677 -0.5870 3.5714
C -1.9721 -0.7796 0.4507
H -4.8223 -0.6214 -1.2202
C 2.8640 -2.1563 1.5887
N -1.5118 -0.5578 2.6795
C -0.0336 0.8654 -2.3422
C -0.3691 1.6102 -3.4772
H 2.4798 -0.4301 4.5371
H 1.0506 -1.3025 -1.1100
H -0.9973 1.1647 -4.2385
N 4.0791 -0.4977 2.3924
O 0.0294 -0.2638 4.7177
H -0.5736 -0.9090 -3.1185
C -0.2306 -0.7186 2.4080
H -4.6761 -1.2030 0.4470
C 2.9187 -1.0869 2.5317
H -0.9151 -0.2114 4.4989
N -0.5583 -0.4421 -2.2250
N -2.4092 -0.5808 1.6919

CNc1nnc(CC[C@@H]2CC[C@@H]3OCOC[C@@H]3C2)[nH]1, C13H22N4O2

Vibrational wavenumbers, cm⁻¹: 10, 26, 49, 81, 88, 123, 146, 160, 170, 199, 220, 243, 252, 322, 335, 351, 353, 388, 413, 427, 437, 459, 488, 495, 522, 571, 582, 665, 669, 708, 729, 752, 772, 799, 832, 882, 894, 904, 915, 943, 964, 985, 1000, 1010, 1020, 1031, 1048, 1069, 1074, 1088, 1104, 1106, 1113, 1129, 1143, 1156, 1171, 1172, 1181, 1196, 1218, 1229, 1247, 1262, 1282, 1292, 1304, 1319, 1331, 1344, 1362, 1366, 1382, 1384, 1391, 1398, 1400, 1408, 1415, 1421, 1441, 1442, 1463, 1479, 1483, 1485, 1490, 1494, 1501, 1503, 1518, 1520, 1550, 1601, 1635, 2947, 2967, 2986, 2988, 3010, 3026, 3028, 3033, 3036, 3038, 3039, 3059, 3074, 3089, 3104, 3106, 3108, 3121, 3145, 3159, 3582, 3669
Zero-point energy: 225.6 kcal/mol
Entropy at 298.15 K (vibrations below 60 cm^-1 counted as 60): 555.4 J/(mol K)
Rotational constants (GHz): 0.555, 0.252, 0.193

41
CNc1nnc(CC[C@@H]2CC[C@@H]3OCOC[C@@H]3C2)[nH]1
N 1.6510 -2.3800 1.1587
O -1.7668 2.1916 -1.9186
N 1.5084 -0.6041 2.4313
H 2.0783 1.8221 -2.7337
C 0.0376 1.3522 -3.2255
H 2.1098 1.4921 0.4744
H 0.3229 0.5057 -3.8561
C -2.4716 -0.2586 -0.8099
H -1.7554 -2.6435 3.5284
C 2.1080 -1.1744 1.3355
C -0.0090 0.1795 -0.5397
N 0.7021 -2.6278 2.1530
H 3.2704 1.2476 -0.8100
H -0.5498 -0.4788 4.0753
C -2.9940 1.9403 -1.2945
H -2.0140 0.7091 -3.3188
C 1.1403 1.6250 -2.2103
H -1.5533 -2.2429 5.2526
C 3.0590 -0.4588 0.4474
H -0.1101 2.2126 -3.8788
H -2.3956 -0.9483 0.0286
C -1.0326 -2.4759 4.3284
C 0.6450 -1.5548 2.8932
H 3.4017 -1.1859 -0.2878
H -3.7190 1.5931 -2.0471
C -1.1373 -0.1051 -1.5271
H 0.8936 2.5250 -1.6405
H -0.4615 -3.3896 4.4613
O -2.8963 0.9892 -0.2738
H 1.6005 -0.4313 -1.8192
C 1.3220 0.4586 -1.2397
H -3.3221 2.8696 -0.8405
H 0.0716 -0.6742 0.1324
N -0.1110 -1.3852 4.0339
H 3.9321 -0.1438 1.0239
H 1.7005 0.2923 2.8387
H -0.9223 -1.0381 -2.0585
H -0.2789 1.0528 0.0611
C 2.4594 0.7612 -0.2628
C -1.2786 1.0117 -2.5599
H -3.2352 -0.6299 -1.5053

CNc1nnc(CC[C@@H]2CC[C@H]3OCOC[C@@H]3C2)[nH]1, C13H22N4O2

Vibrational wavenumbers, cm⁻¹: 19, 32, 43, 67, 87, 100, 118, 155, 166, 187, 214, 234, 254, 308, 321, 340, 342, 364, 404, 426, 429, 439, 483, 489, 522, 546, 569, 590, 669, 710, 720, 731, 769, 787, 827, 855, 905, 929, 937, 959, 982, 990, 1010, 1016, 1024, 1035, 1065, 1074, 1087, 1096, 1110, 1112, 1124, 1139, 1151, 1156, 1164, 1182, 1191, 1202, 1212, 1227, 1242, 1255, 1276, 1294, 1312, 1314, 1323, 1341, 1354, 1356, 1368, 1378, 1391, 1393, 1410, 1413, 1415, 1426, 1440, 1444, 1463, 1484, 1486, 1494, 1496, 1496, 1503, 1516, 1518, 1542, 1548, 1599, 1636, 2972, 2976, 2993, 3002, 3011, 3015, 3020, 3028, 3036, 3038, 3048, 3058, 3066, 3079, 3091, 3092, 3120, 3121, 3133, 3159, 3581, 3668
Zero-point energy: 225.3 kcal/mol
Entropy at 298.15 K (vibrations below 60 cm^-1 counted as 60): 566.0 J/(mol K)
Rotational constants (GHz): 0.634, 0.180, 0.168

41
CNc1nnc(CC[C@@H]2CC[C@H]3OCOC[C@@H]3C2)[nH]1
H 1.1239 2.4439 0.6451
H 4.2780 0.5973 0.3005
H -1.0760 2.8199 -0.4600
H -1.1489 -2.1170 4.6278
O 4.2724 0.4596 -1.7420
H -1.6297 -1.6780 -1.9552
H 0.5620 0.1947 -2.6165
C -1.9117 0.4102 -1.4276
C 4.3825 1.2330 -0.5884
C -2.1607 -2.5062 4.5039
H 3.3072 -1.3005 -1.2223
H 0.4446 -1.0837 -1.4036
C -2.1064 -1.5971 0.0649
H -3.7561 -0.7139 1.1006
C 3.0904 -0.3424 -1.7030
H -2.0854 -3.5554 4.2351
N -2.8915 -1.2222 1.1292
N -2.9094 -1.8089 3.4647
H -0.5287 0.5033 0.2037
C 1.0757 2.6623 -0.4247
C -0.2889 2.2690 -0.9794
C 2.1739 1.8834 -1.1161
H -1.9549 0.7013 -2.4806
C -2.3493 -1.8649 2.2057
C 1.9513 0.3843 -0.9881
H -3.1707 -0.8724 3.7302
H -0.3503 2.5546 -2.0352
N -1.3056 -2.5611 1.8512
H 2.8283 -0.5280 -2.7443
C -2.2728 -1.0762 -1.3167
H 1.2562 3.7306 -0.5464
C 0.5862 -0.0100 -1.5390
N -1.1577 -2.3886 0.4729
H -2.7087 -2.4156 5.4374
C -0.5407 0.7665 -0.8611
O 3.4257 2.2687 -0.5504
H -2.6692 1.0078 -0.9113
H 5.3604 1.7047 -0.5970
H 2.1817 2.1379 -2.1847
H 1.9714 0.1396 0.0788
H -3.2984 -1.2306 -1.6578

CNc1nnc(CC[C@@H]2CC[C@H]3OCOC[C@H]3C2)[nH]1, C13H22N4O2

Vibrational wavenumbers, cm⁻¹: 22, 33, 49, 66, 98, 107, 130, 166, 182, 201, 227, 229, 281, 325, 332, 350, 381, 390, 420, 426, 452, 475, 493, 524, 555, 605, 624, 671, 694, 726, 738, 754, 772, 798, 816, 866, 879, 900, 917, 949, 965, 991, 1002, 1007, 1022, 1027, 1044, 1050, 1064, 1082, 1088, 1098, 1104, 1132, 1145, 1156, 1162, 1171, 1177, 1195, 1216, 1235, 1238, 1250, 1280, 1294, 1302, 1323, 1337, 1355, 1358, 1363, 1376, 1386, 1388, 1393, 1404, 1413, 1415, 1426, 1440, 1442, 1464, 1483, 1484, 1492, 1496, 1501, 1505, 1511, 1518, 1519, 1529, 1598, 1638, 2940, 2954, 2976, 3012, 3014, 3026, 3033, 3034, 3039, 3043, 3058, 3070, 3080, 3091, 3099, 3105, 3107, 3120, 3144, 3147, 3573, 3668
Zero-point energy: 225.9 kcal/mol
Entropy at 298.15 K (vibrations below 60 cm^-1 counted as 60): 553.2 J/(mol K)
Rotational constants (GHz): 0.534, 0.290, 0.240

41
CNc1nnc(CC[C@@H]2CC[C@H]3OCOC[C@H]3C2)[nH]1
H -0.4133 0.1657 -0.2039
C 2.1708 -0.7028 0.5428
C 0.1997 -0.2660 -1.0020
H 1.0360 0.7709 1.6658
H 0.9794 -2.1626 2.4768
H 2.4063 0.0961 2.5073
H -1.3406 0.8959 2.7362
C 0.6419 -1.1333 2.5931
H -0.0964 0.6163 -3.9904
H 1.1671 -0.5020 -4.6201
O -0.0231 -1.2661 -3.1943
H -3.2084 1.8231 -0.0505
C 2.9622 0.3871 -0.1867
H 3.5374 -0.0758 -0.9901
H -2.8482 2.4407 1.5697
H -1.5211 -0.1621 -2.3061
H 1.7041 -1.7597 -1.2549
H 2.6387 2.1630 -1.3791
H 0.5767 -2.1005 0.0455
H 0.2643 1.6604 -1.9704
H 3.6767 0.8579 0.4928
C -3.5755 1.8885 0.9776
C 0.6395 -0.1627 -3.7349
N -2.6843 -1.4942 1.1705
C -0.7413 -0.8837 -2.0272
N -1.4319 -2.0061 1.5031
C 0.9712 0.8695 -1.6781
C 2.0523 1.4559 -0.7911
H -1.2181 -1.7797 -1.6363
H 0.6639 -0.9072 3.6615
H -4.5768 0.0901 1.1366
H 2.8669 -1.4986 0.8258
H 1.5625 2.0304 -0.0011
C 1.5743 -0.1628 1.8490
C -2.7276 -0.2740 1.6281
C 1.1552 -1.3073 -0.4271
N -3.8146 0.5803 1.5819
H -4.5026 2.4541 0.9904
C -0.7691 -1.0726 2.1233
O 1.5950 0.3793 -2.8644
N -1.5492 0.0544 2.2308